# Enthalpies of homolysis, computed (gas phase, 298.15 K, ±0.4 kcal/mol)

## FCN=CCCl

bond: radicals formed; enthalpy of homolysis (kcal/mol)
C-F: [F] + [CH2]N=CCCl; 104.1
C-H: FCN=[C]CCl + [H]; 101.9
C-C: [CH]=NCF + [CH2]Cl; 90.0
C-H: FCN=C[CH]Cl + [H]; 86.8
C-H: F[CH]N=CCCl + [H]; 84.9
C-N: [CH2]F + [N]=CCCl; 82.2
C-Cl: [CH2]C=NCF + [Cl]; 71.8

## N#CC=NCO

C-C: [C]#N + [CH]=NCO; 116.1
O-H: N#CC=NC[O] + [H]; 105.0
C-H: N#C[C]=NCO + [H]; 97.7
C-O: [CH2]N=CC#N + [OH]; 80.8
C-N: [N]=CC#N + [CH2]O; 79.0
C-H: N#CC=N[CH]O + [H]; 71.6

## N#CCC=NCC1CC1

C-H: N#CCC=NCC1[CH]C1 + [H]; 108.9
C-C: [C]#N + [CH2]C=NCC1CC1; 108.3
C-H: N#CCC=NC[C]1CC1 + [H]; 107.6
C-H: N#CC[C]=NCC1CC1 + [H]; 98.5
C-C: [CH2]N=CCC#N + [CH]1CC1; 87.5
C-H: N#C[CH]C=NCC1CC1 + [H]; 84.6
C-H: N#CCC=N[CH]C1CC1 + [H]; 83.3
C-C: [CH2]C#N + [CH]=NCC1CC1; 81.9
C-N: [N]=CCC#N + [CH2]C1CC1; 75.0

## N#CCC=NCCC#N

C-C: [CH2]CN=CCC#N + [C]#N; 121.6
C-C: [C]#N + [CH2]C=NCCC#N; 108.0
C-H: N#CC[C]=NCCC#N + [H]; 99.4
C-H: N#C[CH]CN=CCC#N + [H]; 95.7
C-H: N#CC[CH]N=CCC#N + [H]; 88.7
C-H: N#C[CH]C=NCCC#N + [H]; 85.5
C-C: [CH2]C#N + [CH]=NCCC#N; 83.0
C-N: [N]=CCC#N + [CH2]CC#N; 78.8
C-C: [CH2]N=CCC#N + [CH2]C#N; 72.2